Isomers of C10H17ClF3N5O3 (computed, gas phase, 298.15 K, ±0.3 kcal/mol)

isomer: ΔH relative to the lowest isomer listed (kcal/mol)
CN[C@@](Oc1nc(OC(F)(F)F)n[nH]1)([C@H](Cl)CCO)N(C)C: 0.0
CN[C@@](Oc1nc(OC(F)(F)F)n[nH]1)([C@@H](Cl)CCO)N(C)C: 2.0